Effects of one substituent, calculated (gas phase, 298.15 K, machine-learned potential, ±3 kJ/mol)

**Deprotonation enthalpy**

substituent	molecule	product	deprotonation enthalpy (kJ/mol)
carboxy	O=C(O)CC(=O)Cc1cccs1	O=C(O)[CH-]C(=O)Cc1cccs1	1370.4
trifluoromethoxy	O=C(COC(F)(F)F)Cc1cccs1	O=C([CH-]OC(F)(F)F)Cc1cccs1	1458.0
trimethylsilyl	C[Si](C)(C)CC(=O)Cc1cccs1	C[Si](C)(C)[CH-]C(=O)Cc1cccs1	1474.0
cyclopropyl	O=C(Cc1cccs1)CC1CC1	O=C([CH-]C1CC1)Cc1cccs1	1500.4
H	2-(2-oxopropyl)thiophene, CC(=O)Cc1cccs1	[CH2-]C(=O)Cc1cccs1	1513.9

**Exchange of chlorine for hydroxyl with O**

substituent	molecule	product	reaction enthalpy (kJ/mol)
fluoro	FC(Cl)Cc1ccccc1	OC(F)Cc1ccccc1 + Cl	-16.3
bromo	ClC(Br)Cc1ccccc1	OC(Br)Cc1ccccc1 + Cl	-6.0
2-thienyl	ClC(Cc1ccccc1)c1cccs1	OC(Cc1ccccc1)c1cccs1 + Cl	16.0
ethyl	CCC(Cl)Cc1ccccc1	CCC(O)Cc1ccccc1 + Cl	18.5
isopropyl	CC(C)C(Cl)Cc1ccccc1	CC(C)C(O)Cc1ccccc1 + Cl	19.8